## Computed enthalpies of isomers (isolated molecules, 298.15 K)

### C10H12N2O2 (±1 kJ/mol)

isomer	relative enthalpy (kJ/mol)
C=C[C@H](N/C=C/C(N)=O)c1ccco1	10.8
C=C[C@H](N/C=C\C(N)=O)c1ccco1	0.0

### C10H18O2 (±0.9 kJ/mol)

isomer	relative enthalpy (kJ/mol)
C=C[C@H](O/C=C/CCO)C(C)C	5.4
C=C[C@H](O/C=C\CCO)C(C)C	0.0

### C11H13BO2 (±1 kJ/mol)

isomer	relative enthalpy (kJ/mol)
Cc1ccc(/C=C\C=C/B(O)O)cc1	18.1
Cc1ccc(/C=C\C=C\B(O)O)cc1	11.3
Cc1ccc(/C=C/C=C\B(O)O)cc1	4.5
Cc1ccc(/C=C/C=C/B(O)O)cc1	0.0

### C6H8FNS (±1.7 kJ/mol)

isomer	relative enthalpy (kJ/mol)
CN(C)c1ccc(F)s1	72.3
CC(C)c1ncc(F)s1	0.0

### C12H12O2 (±1 kJ/mol)

isomer	relative enthalpy (kJ/mol)
CC(=O)/C=C\[C@H](C=O)c1ccccc1	2.3
CC(=O)/C=C/[C@H](C=O)c1ccccc1	0.0

### C7H11ClO2 (±0.8 kJ/mol)

isomer	relative enthalpy (kJ/mol)
C=CO[C@H](Cl)/C=C\CCO	7.7
C=CO[C@H](Cl)/C=C/CCO	0.0

### C17H26N2O2 (±1.3 kJ/mol)

isomer	relative enthalpy (kJ/mol)
c1cnc2c(c1)[C@H](CNC[C@@H]1CCCCCO1)COCC2	8.1
c1cnc2c(c1)[C@H](CNC[C@H]1CCCCCO1)COCC2	0.0

### C7H9NO4 (±0.9 kJ/mol)

isomer	relative enthalpy (kJ/mol)
CC(=O)[C@H]1CC[C@@H]([N+](=O)[O-])C1=O	1.4
CC(=O)[C@H]1CC[C@H]([N+](=O)[O-])C1=O	0.0